Computed conformers (gas phase, atoms numbered as in the SMILES, hydrogens last, machine-learned potential, ±0.4 kJ/mol)

C[C@H](Cl)OCOC(=O)c1cnsc1OCC1([C@@H](CO)N(C)C)CC1

conformer	shape	ΔE (kJ/mol)
1	C1-C2-O4-C5 45°; C2-O4-C5-O6 80°; O4-C5-O6-C7 -108°; C5-O6-C7-O8 -11°; O6-C7-C9-C10 171°	0.0
2	C1-C2-O4-C5 70°; C2-O4-C5-O6 -68°; O4-C5-O6-C7 -85°; C5-O6-C7-O8 -2°; O6-C7-C9-C10 175°	4.2
3	C1-C2-O4-C5 -170°; C2-O4-C5-O6 69°; O4-C5-O6-C7 179°; C5-O6-C7-O8 -1°; O6-C7-C9-C10 1°	11.0
4	C1-C2-O4-C5 51°; C2-O4-C5-O6 -91°; O4-C5-O6-C7 -178°; C5-O6-C7-O8 -4°; O6-C7-C9-C10 178°; hydrogen bond O19-H···O4 2.04 Å	11.6
5	C1-C2-O4-C5 55°; C2-O4-C5-O6 -85°; O4-C5-O6-C7 -172°; C5-O6-C7-O8 1°; O6-C7-C9-C10 -174°	20.8

CC(=O)Oc1cccc(C(C)(C)C)c1

conformer	shape	ΔE (kJ/mol)
1	C1-C2-O4-C5 -179°; C2-O4-C5-C6 -112°; C8-C9-C10-C11 -179°	0.0
2	C1-C2-O4-C5 179°; C2-O4-C5-C6 -127°; C8-C9-C10-C11 117°	0.1
3	C1-C2-O4-C5 -180°; C2-O4-C5-C6 69°; C8-C9-C10-C11 179°	0.6
4	C1-C2-O4-C5 1°; C2-O4-C5-C6 -94°; C8-C9-C10-C11 1°	15.1
5	C1-C2-O4-C5 1°; C2-O4-C5-C6 -97°; C8-C9-C10-C11 -180°	15.3

CS/C=C/c1cccc(C(C)(C)C)c1

conformer	shape	ΔE (kJ/mol)
1	C1-S2-C3-C4 -146°; C3-C4-C5-C6 -160°; C8-C9-C10-C11 -178°	0.0
2	C1-S2-C3-C4 148°; C3-C4-C5-C6 -11°; C8-C9-C10-C11 1°	0.0
3	C1-S2-C3-C4 146°; C3-C4-C5-C6 -16°; C8-C9-C10-C11 -59°	0.2
4	C1-S2-C3-C4 145°; C3-C4-C5-C6 162°; C8-C9-C10-C11 -120°	0.2

CS/C=C\c1cccc(C(C)(C)C)c1

conformer	shape	ΔE (kJ/mol)
1	C1-S2-C3-C4 167°; C3-C4-C5-C6 -156°; C8-C9-C10-C11 3°	0.0
2	C1-S2-C3-C4 174°; C3-C4-C5-C6 11°; C8-C9-C10-C11 180°	2.2
3	C1-S2-C3-C4 -165°; C3-C4-C5-C6 -23°; C8-C9-C10-C11 -1°	2.5
4	C1-S2-C3-C4 -37°; C3-C4-C5-C6 144°; C8-C9-C10-C11 -122°	7.9

N/C=C/[C@H](O)OC(F)(F)F

conformer	shape	ΔE (kJ/mol)
1	H11-N1-C2-C3 -19°; C2-C3-C4-O5 124°; C3-C4-O5-H16 -44°; C3-C4-O6-C7 -145°; C4-O6-C7-F8 -177°	0.0
2	H11-N1-C2-C3 17°; C2-C3-C4-O5 -2°; C3-C4-O5-H16 173°; C3-C4-O6-C7 -149°; C4-O6-C7-F8 -52°	0.3
3	H11-N1-C2-C3 153°; C2-C3-C4-O5 -127°; C3-C4-O5-H16 178°; C3-C4-O6-C7 -151°; C4-O6-C7-F8 67°	0.9
4	H11-N1-C2-C3 19°; C2-C3-C4-O5 134°; C3-C4-O5-H16 169°; C3-C4-O6-C7 -150°; C4-O6-C7-F8 -53°	2.2
5	H11-N1-C2-C3 18°; C2-C3-C4-O5 -131°; C3-C4-O5-H16 -177°; C3-C4-O6-C7 -110°; C4-O6-C7-F8 178°	3.9

N/C=C\[C@H](O)OC(F)(F)F

conformer	shape	ΔE (kJ/mol)
1	H11-N1-C2-C3 162°; C2-C3-C4-O5 -53°; C3-C4-O5-H16 -46°; C3-C4-O6-C7 -150°; C4-O6-C7-F8 -177°; hydrogen bond N1-H···O5 2.27 Å	0.0
2	H11-N1-C2-C3 18°; C2-C3-C4-O5 -11°; C3-C4-O5-H16 173°; C3-C4-O6-C7 -149°; C4-O6-C7-F8 -171°; hydrogen bond N1-H···O5 2.07 Å	1.6
3	H11-N1-C2-C3 -163°; C2-C3-C4-O5 -171°; C3-C4-O5-H16 171°; C3-C4-O6-C7 -151°; C4-O6-C7-F8 -49°	2.2
4	H11-N1-C2-C3 159°; C2-C3-C4-O5 105°; C3-C4-O5-H16 -39°; C3-C4-O6-C7 -148°; C4-O6-C7-F8 65°; hydrogen bond N1-H···O6 2.08 Å	3.0
5	H11-N1-C2-C3 -159°; C2-C3-C4-O5 14°; C3-C4-O5-H16 177°; C3-C4-O6-C7 42°; C4-O6-C7-F8 161°; hydrogen bond N1-H···O5 2.06 Å	8.6